Geometry, computed (gas phase, Å, at the energy minimum)

**N#CCC[C@H](C=O)C(N)=O, C6H8N2O2**

Rotational constants (GHz): 1.851, 0.900, 0.770

18
N#CCC[C@H](C=O)C(N)=O
O 1.63 2.29 0.83
C -2.58 -0.57 -0.05
H 0.27 -0.32 -1.87
C 1.15 -0.65 0.64
H 0.86 2.28 -1.01
C 0.23 0.46 0.12
N 1.79 -0.37 1.79
H -1.08 -1.92 -0.56
H -0.93 0.94 -1.61
H -2.00 -1.27 -1.92
C -0.47 0.06 -1.17
H 2.48 -1.03 2.10
C -1.54 -1.02 -0.97
N -3.38 -0.16 0.69
H -0.51 0.65 0.91
H 1.88 0.59 2.07
O 1.23 -1.72 0.06
C 0.97 1.78 -0.04

**CC(=O)Oc1ccc(C2CC2)s1, C9H10O2S**

Rotational constants (GHz): 2.836, 0.384, 0.349

22
CC(=O)Oc1ccc(C2CC2)s1
C 0.09 1.29 -0.36
H -2.25 0.03 -4.39
H 1.80 -3.04 2.97
H 2.45 -0.84 4.02
C 1.89 -2.18 2.33
H 0.12 -1.24 3.25
H 2.90 -0.20 2.38
H -3.63 0.54 -3.44
H 1.46 1.51 1.37
C 0.86 -1.08 2.48
C 0.40 -0.35 1.29
H 0.24 2.23 -0.85
C 2.27 -0.87 2.96
O -1.57 0.22 -1.90
H -2.83 1.71 -4.51
C -2.68 0.87 -3.85
S -0.76 -1.07 0.22
C 0.75 0.89 0.85
C -0.75 0.32 -0.80
H 2.24 -2.37 1.33
O -1.25 2.35 -2.60
C -1.76 1.27 -2.74

**C=C(C)COC(=O)CS(C)(=O)=O, C7H12O4S**

Rotational constants (GHz): 1.456, 0.518, 0.485

24
C=C(C)COC(=O)CS(C)(=O)=O
H -2.16 1.10 -1.99
H 0.42 -3.12 0.99
O -1.21 -1.12 -0.91
H 1.52 0.94 -3.30
C 1.31 -0.03 2.34
O -0.18 3.07 -2.42
C 0.50 -1.18 1.81
H -1.49 -1.86 1.36
H 0.98 0.24 3.35
C -1.34 -0.04 -0.38
H -0.18 0.64 -3.76
H -1.86 2.05 -0.50
S 0.07 1.83 -1.75
H 2.37 -0.29 2.38
H 2.10 -2.51 1.46
H 1.19 0.85 1.71
O 1.00 1.77 -0.66
C -0.98 -0.98 1.75
H -1.38 -0.73 2.73
O -1.32 0.17 0.94
H 0.59 -0.35 -2.48
C -1.50 1.24 -1.14
C 1.03 -2.33 1.40
C 0.54 0.63 -2.95

**COC/C=C/C=C/OC(C)=O, C8H12O3**

Rotational constants (GHz): 5.815, 0.257, 0.251

23
COC/C=C/C=C/OC(C)=O
C -0.58 -0.02 -0.68
H -1.37 -1.48 -5.21
C -0.21 0.00 -4.22
H -2.07 0.13 -5.24
C 0.41 0.48 2.99
H 2.12 -0.10 4.89
C -1.14 -0.42 -5.32
C -0.05 0.12 -1.90
C 1.07 -0.36 5.06
C 0.16 0.27 0.53
H -0.05 1.34 3.51
H 1.02 -1.25 5.68
H 1.44 0.77 2.74
O -0.79 -0.20 -3.01
O 0.90 0.45 -4.37
H -1.36 -0.20 1.90
H 0.95 0.47 -2.09
O 0.41 -0.64 3.85
H 0.59 0.47 5.59
H -1.60 -0.38 -0.59
H -0.67 -0.24 -6.28
H 1.18 0.61 0.40
C -0.35 0.15 1.76

**CC[C@H](C)CCCN, C7H17N**

Rotational constants (GHz): 3.601, 0.814, 0.698

25
CC[C@H](C)CCCN
H 0.29 -0.94 -4.08
C 0.65 -1.14 2.76
H 0.57 -1.28 3.84
H 0.80 2.71 1.36
H 0.50 2.41 -0.35
H -0.99 0.05 -4.10
H 1.69 -1.35 2.48
H 0.83 0.99 2.98
H -0.52 -2.05 -2.12
C -0.32 -0.26 -0.03
C -0.09 -0.03 -1.52
C 0.23 2.10 0.66
H 1.57 0.43 0.68
H -0.41 0.98 -1.80
H -0.79 0.45 2.60
H 0.98 -0.10 -1.74
H 0.02 -1.88 2.29
H -0.11 -1.31 0.19
H -0.83 2.31 0.80
C -0.84 -1.03 -2.38
C 0.27 0.28 2.37
H -1.91 -0.98 -2.15
H -1.39 -0.11 0.20
N -0.69 -0.87 -3.82
C 0.51 0.62 0.90

**CCN(C)[C@H]1C[C@H]2[C@@H]1NC[C@@H]2/C(CCO)=N\O, C12H23N3O2**

Rotational constants (GHz): 0.969, 0.214, 0.198

40
CCN(C)[C@H]1C[C@H]2[C@@H]1NC[C@@H]2/C(CCO)=N\O
H -2.49 2.94 3.07
C -2.25 -0.47 3.27
H 0.45 -0.64 -5.01
C -0.46 -0.56 -0.61
C -0.89 1.51 3.15
C -0.05 0.59 0.37
C -1.25 -1.23 0.53
N 1.20 -1.84 -3.36
H -2.32 -1.07 0.42
H 1.67 1.42 -0.29
H 0.96 -3.66 -3.68
H 0.83 -2.30 -0.85
H 1.98 1.66 -4.58
H 0.16 -0.68 2.14
H -1.27 3.28 4.30
O 0.89 -3.13 -2.88
N -1.59 0.48 2.38
C 1.91 -0.59 -0.02
O 0.60 0.30 -5.14
C 0.88 -1.22 -0.99
H -3.02 0.04 3.86
H -0.55 1.55 0.24
H -1.05 -0.29 -1.48
H 2.39 0.80 -2.34
H -2.74 -1.24 2.68
H -0.23 1.04 3.90
H -2.45 2.01 4.57
H 2.60 0.01 -4.68
H 0.68 1.10 -2.57
C 1.20 -0.96 -2.44
H -1.54 -0.95 3.96
H 2.90 -0.49 -0.44
C -1.83 2.49 3.81
C -0.64 -0.23 1.54
C 1.50 0.45 -2.88
N 1.39 0.72 0.39
H -0.24 2.04 2.46
C 1.74 0.62 -4.37
H -1.06 -2.29 0.70
H 1.99 -1.22 0.86